Bond strengths (calculated, isolated molecules, 298.15 K, from a machine-learned potential, ±0.5 kcal/mol)

CN=CCCc1ccccc1:

| bond | radicals formed | bond dissociation enthalpy (kcal/mol) |
| --- | --- | --- |
| C-C | [CH2]C=NC + [CH2]c1ccccc1 (benzyl radical) | 66.6 |
| C-N | [CH3] (methyl radical) + [N]=CCCc1ccccc1 | 74.5 |
| C-H | CN=C[CH]Cc1ccccc1 + [H] (hydrogen atom) | 87.5 |
| C-H | CN=CC[CH]c1ccccc1 + [H] (hydrogen atom) | 88.0 |
| C-H | [CH2]N=CCCc1ccccc1 + [H] (hydrogen atom) | 89.4 |
| C-C | [CH]=NC + [CH2]Cc1ccccc1 | 90.6 |
| C-H | CN=[C]CCc1ccccc1 + [H] (hydrogen atom) | 96.5 |
| C-C | [CH2]CC=NC + [c]1ccccc1 (phenyl radical) | 103.5 |
| C-H | CN=CCCc1c[c]ccc1 + [H] (hydrogen atom) | 112.4 |
| C-H | CN=CCCc1[c]cccc1 + [H] (hydrogen atom) | 112.5 |
| C-H | CN=CCCc1cc[c]cc1 + [H] (hydrogen atom) | 112.9 |

O=CC(C=CCl)c1cccs1:

| bond | radicals formed | bond dissociation enthalpy (kcal/mol) |
| --- | --- | --- |
| C-C | [CH]=O (formyl radical) + ClC=C[CH]c1cccs1 | 58.1 |
| C-H | O=C[C](C=CCl)c1cccs1 + [H] (hydrogen atom) | 72.9 |
| C-C | O=C[CH]c1cccs1 + [CH]=CCl | 79.7 |
| C-C | O=C[CH]C=CCl + [c]1cccs1 | 85.5 |
| C-H | O=[C]C(C=CCl)c1cccs1 + [H] (hydrogen atom) | 90.5 |
| C-Cl | [CH]=CC(C=O)c1cccs1 + [Cl] (chlorine atom) | 96.0 |
| C-H | O=CC(C=[C]Cl)c1cccs1 + [H] (hydrogen atom) | 109.6 |
| C-H | O=CC([C]=CCl)c1cccs1 + [H] (hydrogen atom) | 110.3 |
| C-H | O=CC(C=CCl)c1c[c]cs1 + [H] (hydrogen atom) | 115.6 |
| C-H | O=CC(C=CCl)c1[c]ccs1 + [H] (hydrogen atom) | 115.7 |
| C-H | O=CC(C=CCl)c1cc[c]s1 + [H] (hydrogen atom) | 117.8 |

OCCCCc1ccccc1:

| bond | radicals formed | bond dissociation enthalpy (kcal/mol) |
| --- | --- | --- |
| C-C | [CH2]CCO + [CH2]c1ccccc1 (benzyl radical) | 77.4 |
| C-C | [CH2]O + [CH2]CCc1ccccc1 | 86.5 |
| C-H | OCCC[CH]c1ccccc1 + [H] (hydrogen atom) | 88.0 |
| C-C | [CH2]CO + [CH2]Cc1ccccc1 | 89.9 |
| C-O | [OH] (hydroxyl radical) + [CH2]CCCc1ccccc1 | 94.0 |
| C-H | O[CH]CCCc1ccccc1 + [H] (hydrogen atom) | 95.0 |
| C-H | OCC[CH]Cc1ccccc1 + [H] (hydrogen atom) | 98.3 |
| C-H | OC[CH]CCc1ccccc1 + [H] (hydrogen atom) | 99.7 |
| C-C | [CH2]CCCO + [c]1ccccc1 (phenyl radical) | 103.0 |
| O-H | [O]CCCCc1ccccc1 + [H] (hydrogen atom) | 104.6 |
| C-H | OCCCCc1c[c]ccc1 + [H] (hydrogen atom) | 112.4 |
| C-H | OCCCCc1[c]cccc1 + [H] (hydrogen atom) | 112.5 |
| C-H | OCCCCc1cc[c]cc1 + [H] (hydrogen atom) | 112.8 |

CSc1c[nH]c(C(C)C)n1:

| bond | radicals formed | bond dissociation enthalpy (kcal/mol) |
| --- | --- | --- |
| C-S | [CH3] (methyl radical) + CC(C)c1nc([S])c[nH]1 | 64.5 |
| C-C | C[CH]c1nc(SC)c[nH]1 + [CH3] (methyl radical) | 75.8 |
| N-H | CSC1=C[N]C(C(C)C)=N1 + [H] (hydrogen atom) | 83.9 |
| C-H | CSc1c[nH]c([C](C)C)n1 + [H] (hydrogen atom) | 84.8 |
| C-S | C[S] + CC(C)c1n[c]c[nH]1 | 91.4 |
| C-H | [CH2]Sc1c[nH]c(C(C)C)n1 + [H] (hydrogen atom) | 94.7 |
| C-H | [CH2]C(C)c1nc(SC)c[nH]1 + [H] (hydrogen atom) | 101.7 |
| C-C | CSc1c[nH][c]n1 + C[CH]C (isopropyl radical) | 107.4 |
| C-H | CSc1[c][nH]c(C(C)C)n1 + [H] (hydrogen atom) | 121.1 |

CC(=O)Oc1ncc(C(=O)O)cn1:

| bond | radicals formed | bond dissociation enthalpy (kcal/mol) |
| --- | --- | --- |
| C-O | C[C]=O (acetyl radical) + [O]c1ncc(C(=O)O)cn1 | 87.8 |
| C-C | [CH3] (methyl radical) + O=[C]Oc1ncc(C(=O)O)cn1 | 93.4 |
| C-H | [CH2]C(=O)Oc1ncc(C(=O)O)cn1 + [H] (hydrogen atom) | 98.8 |
| C-O | CC([O])=O + O=C(O)c1cn[c]nc1 | 101.4 |
| C-C | CC(=O)Oc1nc[c]cn1 + O=[C]O | 107.8 |
| C-H | CC(=O)Oc1n[c]c(C(=O)O)cn1 + [H] (hydrogen atom) | 108.8 |
| C-O | CC(=O)Oc1ncc([C]=O)cn1 + [OH] (hydroxyl radical) | 110.3 |
| O-H | CC(=O)Oc1ncc(C([O])=O)cn1 + [H] (hydrogen atom) | 111.4 |

C=Cc1ccc2cc[nH]c2c1:

| bond | radicals formed | bond dissociation enthalpy (kcal/mol) |
| --- | --- | --- |
| N-H | C=Cc1ccc2c(c1)[N]C=C2 + [H] (hydrogen atom) | 90.9 |
| C-H | C=[C]c1ccc2cc[nH]c2c1 + [H] (hydrogen atom) | 102.9 |
| C-H | [CH]=Cc1ccc2cc[nH]c2c1 + [H] (hydrogen atom) | 110.9 |
| C-H | C=Cc1[c]cc2cc[nH]c2c1 + [H] (hydrogen atom) | 112.5 |
| C-H | C=Cc1c[c]c2cc[nH]c2c1 + [H] (hydrogen atom) | 112.9 |
| C-H | C=Cc1[c]c2[nH]ccc2cc1 + [H] (hydrogen atom) | 113.5 |
| C-C | [CH]=C (vinyl radical) + [c]1ccc2cc[nH]c2c1 | 116.3 |
| C-H | C=Cc1ccc2c[c][nH]c2c1 + [H] (hydrogen atom) | 119.2 |
| C-H | C=Cc1ccc2[c]c[nH]c2c1 + [H] (hydrogen atom) | 119.9 |

CC1CCC(CN)C1:

| bond | radicals formed | bond dissociation enthalpy (kcal/mol) |
| --- | --- | --- |
| C-C | CC1C[CH]CC1 + [CH2]N | 78.8 |
| C-N | [CH2]C1CCC(C)C1 + [NH2] (amino radical) | 85.6 |
| C-C | [CH3] (methyl radical) + NCC1C[CH]CC1 | 86.3 |
| C-H | CC1CCC([CH]N)C1 + [H] (hydrogen atom) | 92.2 |
| C-H | C[C]1CCC(CN)C1 + [H] (hydrogen atom) | 94.8 |
| C-H | CC1CC[C](CN)C1 + [H] (hydrogen atom) | 95.4 |
| C-H | CC1C[CH]C(CN)C1 + [H] (hydrogen atom) | 96.5 |
| C-H | CC1[CH]CC(CN)C1 + [H] (hydrogen atom) | 96.6 |
| C-H | CC1[CH]C(CN)CC1 + [H] (hydrogen atom) | 96.9 |
| N-H | CC1CCC(C[NH])C1 + [H] (hydrogen atom) | 99.5 |
| C-H | [CH2]C1CCC(CN)C1 + [H] (hydrogen atom) | 101.4 |

CC(=O)NN1CCC(CN)C1:

| bond | radicals formed | bond dissociation enthalpy (kcal/mol) |
| --- | --- | --- |
| N-N | CC([NH])=O + NCC1CC[N]C1 | 69.3 |
| C-N | C[C]=O (acetyl radical) + [NH]N1CCC(CN)C1 | 75.5 |
| C-C | CC(=O)NN1C[CH]CC1 + [CH2]N | 80.1 |
| N-H | CC(=O)[N]N1CCC(CN)C1 + [H] (hydrogen atom) | 80.3 |
| C-N | [CH2]C1CCN(NC(C)=O)C1 + [NH2] (amino radical) | 85.8 |
| C-C | [CH3] (methyl radical) + NCC1CCN(N[C]=O)C1 | 87.1 |
| C-H | CC(=O)NN1CCC([CH]N)C1 + [H] (hydrogen atom) | 90.9 |
| C-H | CC(=O)NN1[CH]CC(CN)C1 + [H] (hydrogen atom) | 92.2 |
| C-H | CC(=O)NN1[CH]C(CN)CC1 + [H] (hydrogen atom) | 92.8 |
| C-H | CC(=O)NN1CC[C](CN)C1 + [H] (hydrogen atom) | 96.4 |
| C-H | CC(=O)NN1C[CH]C(CN)C1 + [H] (hydrogen atom) | 97.8 |
| C-H | [CH2]C(=O)NN1CCC(CN)C1 + [H] (hydrogen atom) | 99.0 |
| N-H | CC(=O)NN1CCC(C[NH])C1 + [H] (hydrogen atom) | 100.0 |